Electron affinities of radicals (computed, isolated molecules, 298.15 K, ±0.5 kcal/mol):

radical: anion, electron affinity (kcal/mol)
[O]C(=O)NCO: O=C([O-])NCO, 86.5
O=C(O)[N]CO: O=C(O)[N-]CO, 72.3
[O]C(=O)NCl: O=C([O-])NCl, 92.2
O=C(O)[N]Cl: O=C(O)[N-]Cl, 73.3
O=C(O)[N]c1ccco1: O=C(O)[N-]c1ccco1, 57.7
O=C(O)[N]c1cccs1: O=C(O)[N-]c1cccs1, 59.9
[O]C(=O)N(C=O)C1CC1: O=CN(C(=O)[O-])C1CC1, 95.0
[C]#CCC(O)C(=O)CO: [C-]#CCC(O)C(=O)CO, 88.2
C#CC[C](O)C(=O)CO: C#CC[C-](O)C(=O)CO, 43.8
C#CCC([O])C(=O)CO: C#CCC([O-])C(=O)CO, 71.3
C#CCC(O)C(=O)[CH]O: C#CCC(O)C(=O)[CH-]O, 45.3
C#CCC(O)C(=O)C[O]: C#CCC(O)C(=O)C[O-], 71.6
C=C[C](O)C(=O)CO: C=C[C-](O)C(=O)CO, 44.8
C=CC([O])C(=O)CO: C=CC([O-])C(=O)CO, 66.5
C=CC(O)C(=O)[CH]O: C=CC(O)C(=O)[CH-]O, 44.2
C=CC(O)C(=O)C[O]: C=CC(O)C(=O)C[O-], 62.7
C=CC[C](O)C(=O)CO: C=CC[C-](O)C(=O)CO, 40.5
C=CCC([O])C(=O)CO: C=CCC([O-])C(=O)CO, 65.5
C=CCC(O)C(=O)[CH]O: C=CCC(O)C(=O)[CH-]O, 43.8
C=CCC(O)C(=O)C[O]: C=CCC(O)C(=O)C[O-], 61.7